**Reaction energies, computed (isolated molecules, 298.15 K, ±0.7 kcal/mol)**

reaction	type	reaction enthalpy (kcal/mol)	Gibbs energy of reaction (kcal/mol)
COC(=O)C1C(=O)NC1OC + water, O ⇌ methanol, CO + COC1NC(=O)C1C(=O)O	hydrolysis of the C(=O)-O bond	5.5	4.2
COC(=O)C1C(=O)NC1OC + chlorine, ClCl ⇌ COC1NC(=O)C1C(=O)OCCl + hydrogen chloride, Cl	chlorination of a saturated carbon	-27.7	-26.9
COC(=O)C1C(=O)NC1OC + methane, C ⇌ COC1NC(=O)C1C + methyl formate, COC=O	exchange of groups with methane	7.0	5.0
COC(=O)C1C(=O)NC1OC + chlorine, ClCl ⇌ COC(=O)C1C(=O)NC1OCCl + hydrogen chloride, Cl	chlorination of a saturated carbon	-31.7	-30.8
CC(=O)Nc1oc(C)cc1C(=O)O + chlorine, ClCl ⇌ CC(=O)Nc1oc(CCl)cc1C(=O)O + hydrogen chloride, Cl	chlorination of a saturated carbon	-25.6	-24.3
CC(=O)Nc1oc(C)cc1C(=O)O + methane, C ⇌ ethane, CC + Cc1cc(C(=O)O)c(NC=O)o1	exchange of groups with methane	7.8	7.4
CC(=O)Nc1oc(C)cc1C(=O)O + methylamine, CN ⇌ CNC(=O)c1cc(C)oc1NC(C)=O + water, O	condensation of the acid with methylamine	-6.7	-6.4
CC(=O)Nc1oc(C)cc1C(=O)O + chlorine, ClCl ⇌ Cc1cc(C(=O)O)c(NC(=O)CCl)o1 + hydrogen chloride, Cl	chlorination of a saturated carbon	-25.5	-24.3
CC(=O)Nc1oc(C)cc1C(=O)O ⇌ CC(=O)Nc1ccc(C)o1 + carbon dioxide, O=C=O	loss of carbon dioxide	-1.5	-12.5
CC(=O)Nc1oc(C)cc1C(=O)O + nitric acid, O[N+](=O)[O-] ⇌ CC(=O)Nc1oc(C)c([N+](=O)[O-])c1C(=O)O + water, O	nitration of the aromatic ring with nitric acid	-25.6	-23.6
CC(=O)Nc1oc(C)cc1C(=O)O + methanol, CO ⇌ COC(=O)c1cc(C)oc1NC(C)=O + water, O	esterification with methanol	-4.8	-3.0
CC(=O)Nc1oc(C)cc1C(=O)O + chlorine, ClCl ⇌ CC(=O)Nc1oc(C)c(Cl)c1C(=O)O + hydrogen chloride, Cl	chlorination of the aromatic ring	-24.9	-24.5
COC(=O)C(C)C[N+](=O)[O-] + methane, C ⇌ CC(C)C[N+](=O)[O-] + methyl formate, COC=O	exchange of groups with methane	7.6	5.7
COC(=O)C(C)C[N+](=O)[O-] + chlorine, ClCl ⇌ CC(C[N+](=O)[O-])C(=O)OCCl + hydrogen chloride, Cl	chlorination of a saturated carbon	-27.5	-26.0
COC(=O)C(C)C[N+](=O)[O-] + water, O ⇌ CC(C[N+](=O)[O-])C(=O)O + methanol, CO	hydrolysis of the C(=O)-O bond	5.3	4.1
COC(=O)C(C)C[N+](=O)[O-] + 3 hydrogen, [H][H] ⇌ COC(=O)C(C)CN + 2 water, O	reduction of the nitro group with hydrogen	-104.4	-100.7
COC(=O)C(C)C[N+](=O)[O-] + chlorine, ClCl ⇌ COC(=O)C(C)C(Cl)[N+](=O)[O-] + hydrogen chloride, Cl	chlorination of a saturated carbon	-24.6	-23.5
C=CCN=CC[N+](=O)[O-] + hydrogen bromide, Br ⇌ O=[N+]([O-])CC=NCCCBr	addition of hydrogen bromide to the C=C bond	-18.8	-7.2
C=CCN=CC[N+](=O)[O-] + methane, C ⇌ C=CCN=C + CC[N+](=O)[O-]	exchange of groups with methane	4.8	2.8
C=CCN=CC[N+](=O)[O-] + hydrogen chloride, Cl ⇌ CC(Cl)CN=CC[N+](=O)[O-]	addition of hydrogen chloride to the C=C bond	-18.8	-7.8
C=CCN=CC[N+](=O)[O-] + water, O ⇌ CC(O)CN=CC[N+](=O)[O-]	addition of water to the C=C bond	-14.7	-3.1
C=CCN=CC[N+](=O)[O-] + bromine, BrBr ⇌ O=[N+]([O-])CC=NCC(Br)CBr	addition of bromine to the C=C bond	-30.5	-18.5
C=CCN=CC[N+](=O)[O-] + 1,3-butadiene, C=CC=C ⇌ O=[N+]([O-])CC=NCC1CC=CCC1	Diels-Alder reaction with 1,3-butadiene	-40.7	-25.4
C=CCN=CC[N+](=O)[O-] + hydrogen, [H][H] ⇌ CCCN=CC[N+](=O)[O-]	hydrogenation of the C=C bond	-31.5	-22.7
C=CCN=CC[N+](=O)[O-] + methane, C ⇌ ethylene, C=C + CCN=CC[N+](=O)[O-]	exchange of groups with methane	3.9	3.0
C#Cc1ccc(C(N)=O)o1 + methane, C ⇌ acetylene, C#C + Cc1ccc(C(N)=O)o1	exchange of groups with methane	4.7	4.2
C#Cc1ccc(C(N)=O)o1 + chlorine, ClCl ⇌ C#Cc1cc(Cl)c(C(N)=O)o1 + hydrogen chloride, Cl	chlorination of the aromatic ring	-23.8	-23.4
C#Cc1ccc(C(N)=O)o1 + water, O ⇌ C#Cc1ccc(C(=O)O)o1 + ammonia, N	hydrolysis of the C(=O)-N bond	3.8	4.3
C#Cc1ccc(C(N)=O)o1 + chlorine, ClCl ⇌ C#Cc1oc(C(N)=O)cc1Cl + hydrogen chloride, Cl	chlorination of the aromatic ring	-25.5	-25.2
C#Cc1ccc(C(N)=O)o1 + nitric acid, O[N+](=O)[O-] ⇌ C#Cc1cc([N+](=O)[O-])c(C(N)=O)o1 + water, O	nitration of the aromatic ring with nitric acid	-21.5	-19.5
C#Cc1ccc(C(N)=O)o1 + methane, C ⇌ C#Cc1ccc(C)o1 + formamide, NC=O	exchange of groups with methane	7.5	5.2
C#Cc1ccc(C(N)=O)o1 + nitric acid, O[N+](=O)[O-] ⇌ C#Cc1oc(C(N)=O)cc1[N+](=O)[O-] + water, O	nitration of the aromatic ring with nitric acid	-23.6	-22.3
C#Cc1ccc(C(N)=O)o1 + hydrogen, [H][H] ⇌ C=Cc1ccc(C(N)=O)o1	hydrogenation of the C#C bond to C=C	-44.4	-35.6
CC(=O)c1cccc(OCCc2ccccc2)c1 + chlorine, ClCl ⇌ CC(=O)c1cc(Cl)cc(OCCc2ccccc2)c1 + hydrogen chloride, Cl	chlorination of the aromatic ring	-29.0	-28.4
CC(=O)c1cccc(OCCc2ccccc2)c1 + chlorine, ClCl ⇌ CC(=O)c1cccc(OCCc2ccccc2)c1Cl + hydrogen chloride, Cl	chlorination of the aromatic ring	-23.2	-22.4
CC(=O)c1cccc(OCCc2ccccc2)c1 + water, O ⇌ CC(O)(O)c1cccc(OCCc2ccccc2)c1	hydration of the carbonyl group	-2.7	8.8
CC(=O)c1cccc(OCCc2ccccc2)c1 + chlorine, ClCl ⇌ CC(=O)c1cccc(OCC(Cl)c2ccccc2)c1 + hydrogen chloride, Cl	chlorination of a saturated carbon	-28.5	-27.9
CC(=O)c1cccc(OCCc2ccccc2)c1 + methane, C ⇌ ethane, CC + O=Cc1cccc(OCCc2ccccc2)c1	exchange of groups with methane	8.4	7.2
CC(=O)c1cccc(OCCc2ccccc2)c1 + methylamine, CN ⇌ CN=C(C)c1cccc(OCCc2ccccc2)c1 + water, O	imine formation with methylamine	1.2	2.1
CC(=O)c1cccc(OCCc2ccccc2)c1 + hydrogen cyanide, C#N ⇌ CC(O)(C#N)c1cccc(OCCc2ccccc2)c1	addition of hydrogen cyanide to the carbonyl group	-7.7	3.6
CC(=O)c1cccc(OCCc2ccccc2)c1 + methanol, CO ⇌ COC(C)(O)c1cccc(OCCc2ccccc2)c1	addition of methanol to the carbonyl group	-6.6	6.5
CCC(=O)C=CCN(C)C + hydrogen bromide, Br ⇌ CCC(=O)CC(Br)CN(C)C	addition of hydrogen bromide to the C=C bond	-17.7	-6.0
CCC(=O)C=CCN(C)C + methanol, CO ⇌ CCC(O)(C=CCN(C)C)OC	addition of methanol to the carbonyl group	-6.0	7.5
CCC(=O)C=CCN(C)C + water, O ⇌ CCC(O)(O)C=CCN(C)C	hydration of the carbonyl group	-2.8	9.1
CCC(=O)C=CCN(C)C + methylamine, CN ⇌ CCC(C=CCN(C)C)=NC + water, O	imine formation with methylamine	-0.2	1.4
CCC(=O)C=CCN(C)C + hydroxylamine, NO ⇌ CCC(C=CCN(C)C)=NO + water, O	oxime formation	-10.7	-8.8
CCC(=O)C=CCN(C)C + hydrogen, [H][H] ⇌ CCC(O)C=CCN(C)C	hydrogenation of the C=O bond	-11.3	-2.4
CCC(=O)C=CCN(C)C + methane, C ⇌ ethane, CC + CC(=O)C=CCN(C)C	exchange of groups with methane	2.7	1.8
CCC(=O)C=CCN(C)C + hydrogen chloride, Cl ⇌ CCC(=O)C(Cl)CCN(C)C	addition of hydrogen chloride to the C=C bond	-14.5	-2.3
C=Cc1ccccc1C(C)C + methane, C ⇌ C=Cc1ccccc1CC + ethane, CC	exchange of groups with methane	3.1	1.8
C=Cc1ccccc1C(C)C + hydrogen bromide, Br ⇌ CC(C)c1ccccc1C(C)Br	addition of hydrogen bromide to the C=C bond	-16.7	-5.8
C=Cc1ccccc1C(C)C + water, O ⇌ CC(C)c1ccccc1CCO	addition of water to the C=C bond	-8.0	3.1
C=Cc1ccccc1C(C)C + chlorine, ClCl ⇌ C=Cc1ccccc1C(C)CCl + hydrogen chloride, Cl	chlorination of a saturated carbon	-29.0	-28.4
C=Cc1ccccc1C(C)C + methane, C ⇌ ethylene, C=C + Cc1ccccc1C(C)C	exchange of groups with methane	6.3	5.0
C=Cc1ccccc1C(C)C + nitric acid, O[N+](=O)[O-] ⇌ C=Cc1cccc([N+](=O)[O-])c1C(C)C + water, O	nitration of the aromatic ring with nitric acid	-25.0	-23.7
C=Cc1ccccc1C(C)C + chlorine, ClCl ⇌ C=Cc1cc(Cl)ccc1C(C)C + hydrogen chloride, Cl	chlorination of the aromatic ring	-29.3	-29.1
C=Cc1ccccc1C(C)C + hydrogen chloride, Cl ⇌ CC(C)c1ccccc1CCCl	addition of hydrogen chloride to the C=C bond	-13.7	-3.3